# Calculated tautomeric equilibria (isolated molecules, 298.15 K, ±0.02 eV)

tautomer A	tautomer B	ΔH (A to B) (eV)	ΔG (A to B) (eV)	B at equilibrium (%)
COCCC(=O)OCB(O)O	COCC=C(O)OCB(O)O	1.173	1.141	<1